**Vibrations (calculated, isolated molecules, harmonic)**

Cc1ccc(-c2ccc(S)cc2)cc1, C13H12S

Vibrational wavenumbers, cm⁻¹: 12, 48, 66, 76, 94, 146, 213, 242, 269, 324, 372, 409, 417, 424, 458, 510, 548, 613, 641, 652, 723, 737, 752, 818, 822, 842, 853, 853, 934, 960, 968, 980, 986, 1009, 1023, 1038, 1049, 1064, 1130, 1132, 1135, 1202, 1209, 1244, 1282, 1308, 1320, 1338, 1342, 1418, 1424, 1446, 1496, 1501, 1526, 1562, 1597, 1621, 1649, 1664, 2718, 3038, 3104, 3127, 3169, 3170, 3176, 3178, 3187, 3189, 3192, 3195
Zero-point energy: 543.9 kJ/mol
Entropy at 298.15 K (vibrations below 60 cm^-1 counted as 60): 477.5 J/(mol K)
Rotational constants (GHz): 2.814, 0.234, 0.220

Cc1ccc(CCl)cc1, C8H9Cl

Vibrational wavenumbers, cm⁻¹: 20, 34, 81, 189, 279, 341, 374, 412, 470, 529, 651, 696, 742, 758, 839, 850, 851, 920, 964, 984, 1012, 1041, 1065, 1129, 1171, 1202, 1240, 1248, 1299, 1326, 1349, 1418, 1446, 1496, 1497, 1502, 1557, 1626, 1666, 3040, 3097, 3107, 3129, 3161, 3170, 3170, 3185, 3188
Zero-point energy: 385.9 kJ/mol
Entropy at 298.15 K (vibrations below 60 cm^-1 counted as 60): 393.8 J/(mol K)
Rotational constants (GHz): 3.882, 0.678, 0.634